Bond lengths and angles of O=C(CCC(=O)C1CC1)c1ccncc1 (calculated, gas phase, atoms numbered as in the SMILES, hydrogens last):

bond: length (Å)
O1=C2: 1.213
C2-C3: 1.513
C3-C4: 1.513
C4-C5: 1.513
C5=O6: 1.215
C5-C7: 1.481
C7-C8: 1.515
C8-C9: 1.485
C2-C10: 1.499
C10:C11: 1.392
C11:C12: 1.387
C12:N13: 1.338
N13:C14: 1.333
C14:C15: 1.391
C9-C7: 1.513
C15:C10: 1.391

angle: value (degrees)
O1-C2-C3: 121.4
O1-C2-C10: 120.1
C3-C2-C10: 118.4
C2-C3-C4: 111.5
C3-C4-C5: 111.8
C4-C5-O6: 121.5
C4-C5-C7: 116.6
O6-C5-C7: 121.9
C5-C7-C8: 116.3
C5-C7-C9: 117.0
C8-C7-C9: 58.7
C7-C8-C9: 60.6
C8-C9-C7: 60.7
C2-C10-C11: 119.0